Conformers, calculated (isolated molecules, atoms numbered as in the SMILES, hydrogens last, from a machine-learned potential, ±0.1 kcal/mol)

CC(=O)N[C@H]1CC[C@H](B(O)O)S1:

conformer	shape	energy above the lowest (kcal/mol)
1	C1-C2-N4-C5 180°; C2-N4-C5-C6 97°; C7-C8-B9-O10 -94°; C8-B9-O10-H23 -5°; C8-B9-O11-H24 -177°	0.00
2	C1-C2-N4-C5 174°; C2-N4-C5-C6 126°; C7-C8-B9-O10 -90°; C8-B9-O10-H23 -6°; C8-B9-O11-H24 4°	2.63
3	C1-C2-N4-C5 172°; C2-N4-C5-C6 137°; C7-C8-B9-O10 -91°; C8-B9-O10-H23 -6°; C8-B9-O11-H24 5°	2.63
4	C1-C2-N4-C5 176°; C2-N4-C5-C6 127°; C7-C8-B9-O10 87°; C8-B9-O10-H23 4°; C8-B9-O11-H24 -6°	2.66
5	C1-C2-N4-C5 -170°; C2-N4-C5-C6 -63°; C7-C8-B9-O10 -82°; C8-B9-O10-H23 -6°; C8-B9-O11-H24 5°	3.76

CC(=O)N[C@H]1CC[C@H](C(C)(C)C)[C@H](C(C)(C)C)N1:

conformer	shape	energy above the lowest (kcal/mol)
1	C1-C2-N4-C5 -177°; C2-N4-C5-C6 171°; C7-C8-C9-C10 77°; C8-C13-C14-C15 38°; N4 on C5 axial; C9 on C8 axial; C14 on C13 equatorial	0.00
2	C1-C2-N4-C5 178°; C2-N4-C5-C6 81°; C7-C8-C9-C10 33°; C8-C13-C14-C15 -81°; N4 on C5 axial; C9 on C8 axial; C14 on C13 equatorial	0.12
3	C1-C2-N4-C5 172°; C2-N4-C5-C6 73°; C7-C8-C9-C10 179°; C8-C13-C14-C15 86°; N4 on C5 equatorial; C9 on C8 equatorial; C14 on C13 axial	1.42
4	C1-C2-N4-C5 -171°; C2-N4-C5-C6 -72°; C7-C8-C9-C10 65°; C8-C13-C14-C15 -38°; N4 on C5 equatorial; C9 on C8 equatorial; C14 on C13 axial; hydrogen bond N18-H···O3 2.22 Å	1.63

CC(=O)N[C@H]1CC[C@@H](C(C)(C)C)[C@H](C(C)(C)C)N1:

conformer	shape	energy above the lowest (kcal/mol)
1	C1-C2-N4-C5 -178°; C2-N4-C5-C6 79°; C7-C8-C9-C10 70°; C8-C13-C14-C15 65°	0.00
2	C1-C2-N4-C5 178°; C2-N4-C5-C6 82°; C7-C8-C9-C10 -169°; C8-C13-C14-C15 -177°	0.05
3	C1-C2-N4-C5 -172°; C2-N4-C5-C6 -69°; C7-C8-C9-C10 -157°; C8-C13-C14-C15 -173°; N4 on C5 equatorial; C9 on C8 axial; C14 on C13 axial; hydrogen bond N18-H···O3 2.24 Å	0.77
4	C1-C2-N4-C5 170°; C2-N4-C5-C6 73°; C7-C8-C9-C10 -42°; C8-C13-C14-C15 -170°; N4 on C5 equatorial; C9 on C8 axial; C14 on C13 axial	1.22
5	C1-C2-N4-C5 -6°; C2-N4-C5-C6 162°; C7-C8-C9-C10 -158°; C8-C13-C14-C15 -176°; N4 on C5 equatorial; C9 on C8 axial; C14 on C13 axial	2.10